**Bond lengths and angles (computed, gas phase, atoms numbered as in the SMILES, hydrogens last)**

O=CCOCC1CC1:

| bond | length (Å) |
| --- | --- |
| O1=C2 | 1.205 |
| C2-C3 | 1.514 |
| C3-O4 | 1.404 |
| O4-C5 | 1.419 |
| C5-C6 | 1.500 |
| C6-C7 | 1.506 |
| C7-C8 | 1.500 |
| C8-C6 | 1.503 |

| angle | value (degrees) |
| --- | --- |
| O1-C2-C3 | 123.1 |
| C2-C3-O4 | 113.4 |
| C3-O4-C5 | 113.8 |
| O4-C5-C6 | 114.4 |
| C5-C6-C7 | 120.3 |
| C5-C6-C8 | 117.8 |
| C7-C6-C8 | 59.8 |
| C6-C7-C8 | 60.0 |
| C7-C8-C6 | 60.2 |

CS[C@H]1CCC[C@H]([C@H](O)c2ccoc2)C1:

| bond | length (Å) |
| --- | --- |
| C1-S2 | 1.801 |
| S2-C3 | 1.813 |
| C3-C4 | 1.523 |
| C4-C5 | 1.524 |
| C5-C6 | 1.527 |
| C6-C7 | 1.534 |
| C7-C8 | 1.536 |
| C8-O9 | 1.426 |
| C8-C10 | 1.498 |
| C10:C11 | 1.436 |
| C11:C12 | 1.354 |
| C12:O13 | 1.357 |
| O13:C14 | 1.361 |
| C7-C15 | 1.536 |
| C15-C3 | 1.527 |
| C14:C10 | 1.358 |

| angle | value (degrees) |
| --- | --- |
| C1-S2-C3 | 100.3 |
| S2-C3-C4 | 108.3 |
| S2-C3-C15 | 112.0 |
| C4-C3-C15 | 110.3 |
| C3-C4-C5 | 109.6 |
| C4-C5-C6 | 111.4 |
| C5-C6-C7 | 114.9 |
| C6-C7-C8 | 114.6 |
| C6-C7-C15 | 112.1 |
| C8-C7-C15 | 113.7 |
| C7-C8-O9 | 105.3 |
| C7-C8-C10 | 117.6 |
| O9-C8-C10 | 110.4 |
| C8-C10-C11 | 127.6 |

CS[C@H]1CCC[C@@H]([C@@H](O)c2ccoc2)C1:

| bond | length (Å) |
| --- | --- |
| C1-S2 | 1.800 |
| S2-C3 | 1.812 |
| C3-C4 | 1.523 |
| C4-C5 | 1.526 |
| C5-C6 | 1.524 |
| C6-C7 | 1.526 |
| C7-C8 | 1.525 |
| C8-O9 | 1.427 |
| C8-C10 | 1.493 |
| C10:C11 | 1.438 |
| C11:C12 | 1.353 |
| C12:O13 | 1.360 |
| O13:C14 | 1.359 |
| C7-C15 | 1.528 |
| C15-C3 | 1.525 |
| C14:C10 | 1.356 |

| angle | value (degrees) |
| --- | --- |
| C1-S2-C3 | 100.5 |
| S2-C3-C4 | 113.1 |
| S2-C3-C15 | 107.4 |
| C4-C3-C15 | 110.8 |
| C3-C4-C5 | 110.7 |
| C4-C5-C6 | 111.3 |
| C5-C6-C7 | 111.2 |
| C6-C7-C8 | 111.3 |
| C6-C7-C15 | 110.5 |
| C8-C7-C15 | 110.5 |
| C7-C8-O9 | 107.0 |
| C7-C8-C10 | 112.8 |
| O9-C8-C10 | 110.6 |
| C8-C10-C11 | 127.2 |

C=CC/C=C\[C@H](O)CC(=O)O:

| bond | length (Å) |
| --- | --- |
| C1=C2 | 1.332 |
| C2-C3 | 1.506 |
| C3-C4 | 1.498 |
| C4=C5 | 1.334 |
| C5-C6 | 1.499 |
| C6-O7 | 1.416 |
| C6-C8 | 1.527 |
| C8-C9 | 1.501 |
| C9=O10 | 1.208 |
| C9-O11 | 1.343 |

| angle | value (degrees) |
| --- | --- |
| C1-C2-C3 | 125.6 |
| C2-C3-C4 | 114.3 |
| C3-C4-C5 | 126.0 |
| C4-C5-C6 | 125.9 |
| C5-C6-O7 | 107.1 |
| C5-C6-C8 | 110.5 |
| O7-C6-C8 | 111.0 |
| C6-C8-C9 | 112.1 |
| C8-C9-O10 | 125.5 |
| C8-C9-O11 | 112.3 |
| O10-C9-O11 | 122.2 |

FC(F)(F)c1ccc(/N=C/C=C/Br)cc1:

| bond | length (Å) |
| --- | --- |
| F1-C2 | 1.336 |
| C2-F3 | 1.342 |
| C2-F4 | 1.339 |
| C2-C5 | 1.498 |
| C5:C6 | 1.394 |
| C6:C7 | 1.384 |
| C7:C8 | 1.397 |
| C8-N9 | 1.407 |
| N9=C10 | 1.278 |
| C10-C11 | 1.452 |
| C11=C12 | 1.335 |
| C12-Br13 | 1.871 |
| C8:C14 | 1.395 |
| C14:C15 | 1.390 |
| C15:C5 | 1.388 |

| angle | value (degrees) |
| --- | --- |
| F1-C2-F3 | 107.0 |
| F1-C2-F4 | 107.3 |
| F1-C2-C5 | 112.3 |
| F3-C2-F4 | 106.5 |
| F3-C2-C5 | 111.8 |
| F4-C2-C5 | 111.6 |
| C2-C5-C6 | 118.9 |
| C2-C5-C15 | 120.7 |
| C6-C5-C15 | 120.3 |
| C5-C6-C7 | 119.9 |
| C6-C7-C8 | 120.1 |
| C7-C8-N9 | 117.9 |
| C7-C8-C14 | 119.6 |
| N9-C8-C14 | 122.4 |